**Acidities (computed, gas phase, 298.15 K, ±1.9 kJ/mol)**

COCOCCCO:

ion formed	atom	deprotonation enthalpy (kJ/mol)
COCOCCC[O-]	O	1557.3

COCOCCO:

ion formed	atom	deprotonation enthalpy (kJ/mol)
COCOCC[O-]	O	1565.1